# Geometry and vibrations, calculated (gas phase, Å, at the energy minimum)

## OB(O)[C@@H]1CC[C@H](Br)C1, C5H10BBrO2

Vibrational wavenumbers, cm⁻¹: 45, 78, 136, 173, 226, 294, 315, 342, 500, 527, 583, 605, 639, 694, 718, 756, 858, 912, 933, 936, 980, 1016, 1044, 1048, 1074, 1081, 1142, 1162, 1217, 1254, 1263, 1275, 1311, 1332, 1342, 1361, 1396, 1442, 1481, 1497, 1511, 3030, 3046, 3055, 3074, 3106, 3115, 3120, 3142, 3781, 3847
Zero-point energy: 98.4 kcal/mol
Entropy at 298.15 K (vibrations below 60 cm^-1 counted as 60): 403.2 J/(mol K)
Rotational constants (GHz): 1.861, 0.753, 0.617

19
C5H10BBrO2
O -0.5296 0.1870 -2.4308
B -1.2988 -0.2506 -1.3919
O -2.6011 -0.5587 -1.6512
C -0.7591 -0.3923 0.0841
C -0.4603 0.9940 0.7244
C 0.8039 0.7812 1.5553
C 1.6102 -0.2008 0.7277
Br 2.4651 0.7511 -0.7767
C 0.5753 -1.1867 0.2013
H 0.3733 0.4024 -2.1762
H -2.8180 -0.4064 -2.5740
H -1.5172 -0.8961 0.6828
H -1.2958 1.3520 1.3221
H -0.2621 1.7464 -0.0404
H 0.5543 0.2782 2.4943
H 1.3439 1.6957 1.7894
H 2.4475 -0.6591 1.2425
H 0.8962 -1.6566 -0.7265
H 0.4724 -1.9806 0.9435

## CO/C(=N\c1oc([C@@H](C)C(F)F)nc1[N+](=O)[O-])c1cn[nH]n1, C10H10F2N6O4

Vibrational wavenumbers, cm⁻¹: 6, 22, 39, 46, 48, 68, 82, 90, 119, 137, 157, 174, 182, 199, 213, 226, 246, 280, 288, 324, 351, 362, 408, 460, 482, 491, 509, 568, 583, 609, 653, 696, 721, 732, 751, 768, 777, 789, 803, 867, 895, 919, 977, 984, 1006, 1070, 1072, 1109, 1119, 1135, 1138, 1145, 1178, 1182, 1185, 1220, 1224, 1243, 1270, 1303, 1314, 1324, 1386, 1387, 1406, 1412, 1417, 1424, 1442, 1478, 1500, 1507, 1509, 1512, 1519, 1568, 1572, 1626, 1636, 1690, 3057, 3076, 3090, 3110, 3139, 3150, 3172, 3187, 3297, 3671
Zero-point energy: 141.9 kcal/mol
Entropy at 298.15 K (vibrations below 60 cm^-1 counted as 60): 622.9 J/(mol K)
Rotational constants (GHz): 0.551, 0.137, 0.127

32
C10H10F2N6O4
C 2.9333 -1.4470 1.6695
O 1.7562 -0.6864 1.3399
C 1.8521 0.5378 0.8414
N 0.9147 1.0460 0.1275
C -0.0970 0.2468 -0.3153
O -1.3593 0.7355 -0.1680
C -2.1700 -0.1680 -0.7837
C -3.6390 0.0780 -0.7708
C -4.2000 0.1359 -2.1893
C -4.3046 -1.0283 0.0248
F -3.8381 -1.0230 1.2998
F -5.6414 -0.8042 0.0887
N -1.5496 -1.1661 -1.3111
C -0.2282 -0.9167 -1.0207
N 0.8150 -1.7829 -1.4705
O 0.4999 -2.8538 -1.9591
O 1.9701 -1.3797 -1.3327
C 2.9994 1.4052 1.1239
C 3.3728 2.5630 0.4222
N 4.4352 3.0919 1.0170
N 4.6566 2.2642 2.0284
N 3.8414 1.2385 2.1486
H 3.3333 -1.1310 2.6257
H 3.6782 -1.3416 0.8858
H 2.5910 -2.4745 1.7120
H -3.8251 1.0110 -0.2387
H -3.9929 -0.7952 -2.7141
H -5.2740 0.3001 -2.1627
H -3.7343 0.9478 -2.7429
H -4.1368 -2.0180 -0.3983
H 2.9282 3.0028 -0.4504
H 5.4128 2.4119 2.6731